Reaction thermochemistry, calculated (gas phase, 298.15 K, ±0.6 kcal/mol)

reaction: ΔH (kcal/mol)
CC(=O)C(=O)CP(C)C + water, O -> CC(=O)C(O)(O)CP(C)C: -7.3
O=[N+]([O-])c1cc(Br)[nH]n1 + chlorine, ClCl -> O=[N+]([O-])c1n[nH]c(Br)c1Cl + hydrogen chloride, Cl: -21.5